Relaxed molecules: calculated positions (Å); atoms in the order of the SMILES, hydrogens last

C/N=C(/O)CC(C)(C)C

24
C/N=C(/O)CC(C)(C)C
C 0.51 -1.03 2.62
N -0.10 0.27 2.46
C -0.74 0.59 1.41
O -1.29 1.83 1.36
C -1.01 -0.19 0.16
C 0.00 0.05 -0.98
C -0.44 -0.82 -2.16
C 1.41 -0.36 -0.56
C 0.01 1.51 -1.41
H 0.19 -1.77 1.88
H 1.59 -0.93 2.55
H 0.27 -1.41 3.61
H -1.06 2.25 2.19
H -2.00 0.10 -0.19
H -1.03 -1.25 0.39
H -0.45 -1.87 -1.89
H 0.25 -0.70 -3.00
H -1.43 -0.54 -2.51
H 2.11 -0.21 -1.38
H 1.45 -1.41 -0.27
H 1.75 0.24 0.29
H 0.67 1.65 -2.27
H 0.35 2.16 -0.61
H -1.00 1.84 -1.70

Bonds of each atom but hydrogen, with their lengths:
C1: N2 1.44, H10 1.09, H11 1.09, H12 1.09
N2: C1 1.44, C3 1.27
C3: N2 1.27, O4 1.36, C5 1.50
O4: C3 1.36, H13 0.96
C5: C3 1.50, C6 1.54, H14 1.09, H15 1.08
C6: C5 1.54, C7 1.53, C8 1.53, C9 1.52
C7: C6 1.53, H16 1.08, H17 1.09, H18 1.09
C8: C6 1.53, H19 1.09, H20 1.09, H21 1.09
C9: C6 1.52, H22 1.09, H23 1.09, H24 1.10

Double bond: N2=C3

N2=C3 E: C1 and O4 on opposite sides

C/C=N\C(=O)CS

14
C/C=N\C(=O)CS
C 0.97 -0.38 1.62
C 1.13 -1.14 0.34
N 0.79 -0.78 -0.83
C 0.23 0.48 -1.08
O 0.87 1.51 -1.03
C -1.21 0.43 -1.51
S -2.29 0.27 -0.06
H 1.94 -0.30 2.11
H 0.56 0.61 1.46
H 0.31 -0.94 2.29
H 1.59 -2.13 0.42
H -1.46 1.33 -2.06
H -1.40 -0.45 -2.12
H -2.02 1.47 0.45

Bonds of each atom but hydrogen, with their lengths:
C1: C2 1.50, H8 1.09, H9 1.08, H10 1.09
C2: C1 1.50, N3 1.27, H11 1.09
N3: C2 1.27, C4 1.40
C4: N3 1.40, O5 1.21, C6 1.50
O5: C4 1.21
C6: C4 1.50, S7 1.82, H12 1.08, H13 1.09
S7: C6 1.82, H14 1.33

Double bonds: C2=N3, C4=O5

C2=N3 Z: C1 and C4 on the same side

C=CCC(=O)N=[N+]=[N-]

13
C=CCC(=O)N=[N+]=[N-]
C -1.22 -2.05 -0.87
C -0.72 -0.82 -1.02
C -0.65 0.17 0.09
C 0.72 0.78 0.23
O 1.61 0.72 -0.59
N 0.84 1.48 1.47
N 1.96 2.03 1.58
N 2.94 2.55 1.76
H -1.59 -2.39 0.09
H -1.27 -2.74 -1.70
H -0.35 -0.50 -1.98
H -0.94 -0.26 1.04
H -1.33 1.01 -0.09

Bonds of each atom but hydrogen, with their lengths:
C1: C2 1.34, H9 1.08, H10 1.08
C2: C1 1.34, C3 1.49, H11 1.08
C3: C2 1.49, C4 1.51, H12 1.08, H13 1.10
C4: C3 1.51, O5 1.21, N6 1.43
O5: C4 1.21
N6: C4 1.43, N7 1.25
N7: N6 1.25, N8 1.12
N8: N7 1.12

Double bonds: C1=C2, C4=O5, N6=N7, N7=N8

C1=C[C@@H]2C(=C1)C=C[C@H]2Cc1ccccc1

29
C1=C[C@@H]2C(=C1)C=C[C@H]2Cc1ccccc1
C -1.92 -1.96 1.54
C -1.37 -0.85 0.99
C -0.56 -1.27 -0.20
C -0.62 -2.77 -0.14
C -1.44 -3.17 0.86
C 0.49 -3.29 -0.92
C 1.38 -2.29 -1.12
C 0.94 -1.00 -0.45
C 1.24 0.26 -1.25
C 0.72 1.49 -0.55
C 1.39 1.99 0.57
C 0.88 3.08 1.27
C -0.31 3.67 0.87
C -0.98 3.18 -0.24
C -0.47 2.10 -0.95
H -2.62 -1.97 2.37
H -1.58 0.17 1.26
H -1.09 -0.94 -1.10
H -1.64 -4.18 1.18
H 0.62 -4.32 -1.24
H 2.31 -2.38 -1.66
H 1.45 -0.93 0.52
H 2.31 0.35 -1.41
H 0.77 0.17 -2.23
H 2.31 1.53 0.89
H 1.41 3.46 2.13
H -0.71 4.52 1.42
H -1.91 3.64 -0.57
H -1.00 1.72 -1.81

Bonds of each atom but hydrogen, with their lengths:
C1: C2 1.36, C5 1.47, H16 1.09
C2: C1 1.36, C3 1.50, H17 1.08
C3: C2 1.50, C4 1.50, C8 1.54, H18 1.10
C4: C3 1.50, C5 1.35, C6 1.45
C5: C1 1.47, C4 1.35, H19 1.08
C6: C4 1.45, C7 1.35, H20 1.09
C7: C6 1.35, C8 1.52, H21 1.08
C8: C3 1.54, C7 1.52, C9 1.52, H22 1.10
C9: C8 1.52, C10 1.51, H23 1.09, H24 1.09
C10: C9 1.51, C11 1.40, C15 1.40
C11: C10 1.40, C12 1.39, H25 1.08
C12: C11 1.39, C13 1.39, H26 1.08
C13: C12 1.39, C14 1.39, H27 1.09
C14: C13 1.39, C15 1.39, H28 1.09
C15: C10 1.40, C14 1.39, H29 1.08

Double bonds: C1=C2, C4=C5, C6=C7
Aromatic bonds: C10:C11, C10:C15, C11:C12, C12:C13, C13:C14, C14:C15

O=C1C[C@@H](CCO)N1

17
O=C1C[C@@H](CCO)N1
O 0.52 -2.89 1.79
C 0.12 -1.83 1.38
C -0.09 -0.43 1.98
C -0.50 -0.01 0.55
C 0.43 0.97 -0.15
C 0.04 1.22 -1.59
O 0.09 -0.02 -2.29
N -0.33 -1.41 0.16
H 0.83 0.03 2.34
H -0.86 -0.37 2.74
H -1.53 0.33 0.46
H 1.45 0.58 -0.11
H 0.41 1.92 0.38
H 0.73 1.94 -2.04
H -0.97 1.64 -1.63
H -0.11 0.14 -3.21
H -0.25 -1.81 -0.76

Bonds of each atom but hydrogen, with their lengths:
O1: C2 1.20
C2: O1 1.20, C3 1.54, N8 1.37
C3: C2 1.54, C4 1.55, H9 1.09, H10 1.08
C4: C3 1.55, C5 1.52, N8 1.46, H11 1.09
C5: C4 1.52, C6 1.51, H12 1.09, H13 1.09
C6: C5 1.51, O7 1.42, H14 1.09, H15 1.09
O7: C6 1.42, H16 0.95
N8: C2 1.37, C4 1.46, H17 1.01

Double bond: O1=C2

C4 [C@@H]: H11, C5, N8 clockwise seen from C3

C=CCC/N=C(\CC1CC1)OC

29
C=CCC/N=C(\CC1CC1)OC
C 0.90 3.59 1.21
C 1.37 2.57 0.49
C 1.19 2.43 -0.99
C 0.35 1.21 -1.36
N 1.03 -0.01 -0.98
C 0.55 -0.73 -0.05
C -0.70 -0.54 0.76
C -1.91 -1.09 0.04
C -2.19 -2.56 0.10
C -3.07 -1.60 0.84
O 1.18 -1.87 0.32
C 2.34 -2.20 -0.43
H 0.36 4.41 0.75
H 1.05 3.64 2.28
H 1.91 1.77 0.98
H 0.71 3.33 -1.39
H 2.16 2.33 -1.47
H -0.65 1.32 -0.92
H 0.22 1.19 -2.44
H -0.57 -1.07 1.71
H -0.84 0.52 1.00
H -2.15 -0.59 -0.89
H -1.50 -3.16 0.68
H -2.58 -3.04 -0.78
H -4.07 -1.43 0.46
H -2.99 -1.57 1.92
H 2.70 -3.14 -0.02
H 2.10 -2.31 -1.48
H 3.10 -1.42 -0.33

Bonds of each atom but hydrogen, with their lengths:
C1: C2 1.33, H13 1.08, H14 1.08
C2: C1 1.33, C3 1.50, H15 1.08
C3: C2 1.50, C4 1.53, H16 1.10, H17 1.09
C4: C3 1.53, N5 1.45, H18 1.10, H19 1.09
N5: C4 1.45, C6 1.27
C6: N5 1.27, C7 1.50, O11 1.35
C7: C6 1.50, C8 1.51, H20 1.10, H21 1.10
C8: C7 1.51, C9 1.50, C10 1.50, H22 1.08
C9: C8 1.50, C10 1.50, H23 1.08, H24 1.08
C10: C8 1.50, C9 1.50, H25 1.08, H26 1.08
O11: C6 1.35, C12 1.42
C12: O11 1.42, H27 1.09, H28 1.08, H29 1.09

Double bonds: C1=C2, N5=C6

N5=C6 E: C4 and O11 on opposite sides